## Proton affinities (computed, gas phase, 298.15 K, from a machine-learned potential, ±0.4 kcal/mol)

### CC([SiH3])CC=O

ion formed          atom  proton affinity (kcal/mol)
CC([SiH3])CC=[OH+]  O     189.5

### CCC(Br)CC=O

ion formed       atom  proton affinity (kcal/mol)
CCC(Br)CC=[OH+]  O     191.8

### CCC(C)CC=O

ion formed      atom  proton affinity (kcal/mol)
CCC(C)CC=[OH+]  O     191.1

### CCC(CC=O)C(N)=O

ion formed           atom  proton affinity (kcal/mol)
CCC(CC=O)C(N)=[OH+]  O     218.0